Enthalpies of isomers (calculated, isolated molecules, 298.15 K, machine-learned potential, ±0.011 eV):

C11H21BrN2O4S2:

| isomer | ΔH relative to the lowest isomer listed (eV) |
| --- | --- |
| C[C@@]1(NOCCC[C@@H]2CCOCN2)S[C@@]1(Br)S(C)(=O)=O | 0.338 |
| C[C@@]1(NOCCC[C@H]2CCOCN2)S[C@@]1(Br)S(C)(=O)=O | 0.110 |
| C[C@@]1(NOCCC[C@H]2CCOCN2)S[C@]1(Br)S(C)(=O)=O | 0.010 |
| C[C@@]1(NOCCC[C@@H]2CCOCN2)S[C@]1(Br)S(C)(=O)=O | 0.000 |

C14H18O3:

| isomer | ΔH relative to the lowest isomer listed (eV) |
| --- | --- |
| COc1ccc([C@@H]2CC[C@@H](CC(=O)O)C2)cc1 | 0.008 |
| COc1ccc([C@@H]2CC[C@H](CC(=O)O)C2)cc1 | 0.000 |

C9H13ClO2:

| isomer | ΔH relative to the lowest isomer listed (eV) |
| --- | --- |
| O=C1OC[C@@H](C2CCC2)[C@@H]1CCl | 0.007 |
| O=C1OC[C@@H](C2CCC2)[C@H]1CCl | 0.000 |

C14H14O2:

| isomer | ΔH relative to the lowest isomer listed (eV) |
| --- | --- |
| C=C/C=C(\C(=O)Cc1ccccc1)[C@@H]1CO1 | 0.039 |
| C=C/C=C(/C(=O)Cc1ccccc1)[C@@H]1CO1 | 0.000 |